A distorted molecule: calculated positions (Å), displacements from the relaxed shape (Å), forces (eV/Å, ±0.009) and work on the way back, half of force times distance (eV); atoms in the order of the SMILES, hydrogens last

C#C[C@H]1CCC=C1C1CCC1:

25
positions, displacements, forces, work
C -2.807 -0.701 -1.794 0.019 -0.020 -0.021 -6.309 0.311 -1.008 0.052
C -1.661 -0.746 -1.603 -0.024 -0.008 -0.024 5.462 -0.192 1.029 0.077
C -0.208 -0.804 -1.345 -0.013 -0.016 0.003 0.137 0.980 -1.154 0.010
C 0.644 -0.406 -2.591 0.002 0.020 0.002 0.161 -1.272 -0.890 0.013
C 1.953 0.217 -2.040 0.031 0.004 -0.009 -2.015 0.152 0.654 0.034
C 1.475 0.736 -0.699 0.002 0.008 -0.008 1.358 0.228 -0.889 -0.006
C 0.318 0.231 -0.369 0.011 0.029 -0.063 -2.767 -1.160 3.058 0.128
C -0.458 0.396 0.977 -0.031 -0.015 0.013 1.335 1.129 -1.420 0.038
C -0.581 -0.774 1.944 -0.018 0.006 -0.009 1.231 -0.666 0.734 0.016
C -0.447 0.251 3.103 0.006 0.008 -0.001 -0.243 -0.256 -0.131 0.002
C 0.233 1.223 2.147 0.024 0.000 0.036 -1.020 0.462 -1.411 0.038
H -3.892 -0.643 -1.960 -0.020 -0.005 -0.013 1.368 -0.096 0.176 0.015
H 0.036 -1.819 -1.047 -0.016 -0.018 -0.039 0.124 -0.122 0.327 0.006
H 0.826 -1.307 -3.241 0.000 -0.021 -0.006 -0.128 0.910 0.485 0.011
H 0.080 0.323 -3.185 -0.009 0.008 -0.015 0.200 -0.119 0.207 0.003
H 2.720 -0.503 -1.922 -0.001 0.021 -0.011 0.891 -0.784 0.095 0.009
H 2.297 1.012 -2.645 -0.012 0.015 0.037 0.500 0.716 -0.813 0.013
H 2.062 1.411 -0.106 0.005 -0.003 -0.012 0.029 0.174 0.207 0.001
H -1.458 0.790 0.749 -0.030 -0.004 0.000 0.207 0.023 0.131 0.003
H 0.330 -1.428 1.928 0.007 -0.013 0.022 -0.678 0.571 -0.124 0.007
H -1.446 -1.415 1.922 0.010 -0.020 0.035 -0.381 -0.087 -0.137 0.003
H -1.418 0.611 3.427 0.019 0.014 0.019 -0.114 0.093 -0.051 0.001
H 0.111 -0.038 3.965 0.001 0.007 -0.023 0.346 -0.318 0.625 0.008
H 1.310 1.110 2.080 0.018 0.006 -0.033 0.114 -0.104 0.187 0.002
H -0.029 2.297 2.193 0.007 0.017 0.008 0.195 -0.572 0.114 0.004

Sum of the work: 0.491 eV. Energy above the relaxed shape: 0.499 eV